Relaxed molecules, calculated positions (Å). Atoms in the order of the SMILES, hydrogens last

{"atoms": ["C", "C", "S", "C", "N", "C", "C", "N", "N", "C", "H", "H", "H", "H", "H", "H", "H"],
 "positions": [[-0.091, -2.201, -1.879], [0.73, -2.946, -1.088], [1.278, -2.066, 0.287], [0.398, -0.672, -0.215], [0.462, 0.514, 0.508], [-0.548, 1.553, 0.361], [-0.238, 2.368, 1.608], [0.471, 1.413, 2.494], [0.834, 0.421, 1.838], [-0.288, -0.88, -1.38], [-0.543, -2.574, -2.784], [1.039, -3.968, -1.221], [-0.407, 2.103, -0.564], [-1.55, 1.112, 0.376], [0.455, 3.186, 1.403], [-1.108, 2.763, 2.12], [-0.892, -0.128, -1.862]]}

SMILES: c1csc(N2CCN=N2)c1


{"atoms": ["C", "C", "O", "C", "C", "F", "C", "C", "F", "F", "H", "H", "H", "H", "H", "H", "H", "H", "H"],
 "positions": [[2.562, -0.936, -0.064], [1.312, -0.558, 0.679], [0.822, -1.27, 1.529], [0.692, 0.771, 0.31], [-0.728, 0.925, 0.815], [-1.142, 2.221, 0.486], [-1.75, -0.044, 0.256], [-1.836, -0.049, -1.246], [-0.749, -0.685, -1.782], [-2.927, -0.753, -1.639], [3.029, -1.796, 0.407], [3.257, -0.097, -0.1], [2.294, -1.181, -1.092], [0.744, 0.915, -0.767], [1.306, 1.556, 0.76], [-0.741, 0.853, 1.902], [-1.525, -1.053, 0.597], [-2.729, 0.241, 0.64], [-1.892, 0.942, -1.693]]}

SMILES: CC(=O)C[C@@H](F)CC(F)F